# Bonds broken and formed (computed, gas phase, 298.15 K, bond dissociation enthalpies in kJ/mol, from a machine-learned potential, ±1.9 kJ/mol)

CC(O)=CCCl + hydrogen peroxide (OO) → CC(O)=C(O)CCl + water (O): ΔH -279.3 kJ/mol
  broken: C-H in CC(O)=CCCl 468.9, O-O in hydrogen peroxide (OO) 209.5
  formed: C-O in CC(O)=C(O)CCl 461.3, H-O in water (O) 496.4